Reaction thermochemistry (calculated, gas phase, 298.15 K, ±0.7 kcal/mol):

| reaction | heat of reaction (kcal/mol) | Gibbs energy of reaction (kcal/mol) | log10 K |
| --- | --- | --- | --- |
| C#CC1CCCC(C)C1 + ClCl ⇌ C#CC1(Cl)CCCC(C)C1 + Cl | -29.8 | -29.0 | 21.3 |
| CC(=O)CC1CNC1=O + C#N ⇌ CC(O)(C#N)CC1CNC1=O | -13.6 | -0.6 | 0.5 |
| CC(=O)NCNS(C)(=O)=O + ClCl ⇌ CC(=O)NC(Cl)NS(C)(=O)=O + Cl | -27.4 | -26.7 | 19.6 |
| NC(CF)C(=O)NCC1CO1 + C ⇌ CC(=O)NCC1CO1 + NCCF | 6.2 | 3.0 | -2.2 |
| C#CCOCCc1ccccc1 + C ⇌ C#CCOC + CCc1ccccc1 | 5.9 | 3.5 | -2.6 |
| CCNS(=O)(=O)c1cccc(C2CC2)c1 + [H][H] ⇌ CCNS(=O)(=O)c1cccc(C(C)C)c1 | -36.5 | -28.6 | 21.0 |
| CN(C)C1CC(=O)NC1=O + ClCl ⇌ CN(CCl)C1CC(=O)NC1=O + Cl | -32.9 | -32.8 | 24.1 |
| CS(=O)(=O)c1cccnc1OO + O[N+](=O)[O-] ⇌ CS(=O)(=O)c1cc([N+](=O)[O-])cnc1OO + O | -25.6 | -24.2 | 17.7 |
| CON1CC(SC)CC1=O + ClCl ⇌ CSC1CC(=O)N(OCCl)C1 + Cl | -31.8 | -31.0 | 22.7 |
| CC#COC(C)=O + [H][H] ⇌ CC=COC(C)=O | -53.5 | -44.0 | 32.2 |
| CC(C)(C)c1cccc(NC(=O)CCO)c1 + C ⇌ CC(C)(C)c1cccc(NC=O)c1 + CCCO | 11.3 | 8.4 | -6.2 |